## Bonds broken and formed (computed, gas phase, 298.15 K, bond dissociation enthalpies in kJ/mol, machine-learned potential, ±2 kJ/mol)

C=Cc1c[nH]c2cc(C(N)=O)ccc12 + [H][H] (hydrogen) -> N (ammonia) + C=Cc1c[nH]c2cc(C=O)ccc12; broken N-C in C=Cc1c[nH]c2cc(C(N)=O)ccc12 408.6, H-H in [H][H] (hydrogen) 435.4; formed N-H in N (ammonia) 448.6, C-H in C=Cc1c[nH]c2cc(C=O)ccc12 378.8; ΔH 844.0 - 827.4 = 16.6 kJ/mol